Computed positions (Å), relaxed molecules. Atoms in no particular order

Positions:
N1 -1.107 -1.286 0.078
N2 1.105 1.611 -0.702
C3 0.118 0.573 -0.870
H4 0.397 -0.081 -1.697
H5 0.833 2.228 0.052
H6 -0.844 1.009 -1.145
H7 1.988 1.206 -0.423
N8 -1.545 -2.732 1.906
O9 0.470 -0.199 1.393
C10 -0.108 -0.304 0.342
N11 -1.305 -2.025 1.068

Bonds of each atom but hydrogen, with their lengths:
N1: C10 1.425, N11 1.251
N2: C3 1.442, H5 1.012, H7 1.011
C3: N2 1.442, H4 1.091, H6 1.091, C10 1.513
N8: N11 1.122
O9: C10 1.204
C10: N1 1.425, C3 1.513, O9 1.204
N11: N1 1.251, N8 1.122

Double bonds: N1=N11, N8=N11, O9=C10

SMILES: [N-]=[N+]=NC(=O)CN

Atoms in the order of the SMILES: N8, N11, N1, C10, O9, C3, N2

Positions:
F1 0.336 -1.984 -1.698
O2 1.076 -0.965 1.414
H3 1.459 1.007 1.567
F4 0.454 -0.538 -3.286
C5 -0.558 0.279 0.190
H6 -0.554 -1.864 0.495
C7 -0.293 1.558 0.985
H8 -0.933 -0.902 1.932
O9 1.079 1.813 1.206
F10 -1.422 -0.887 -2.285
C11 -0.098 -0.775 -2.090
H12 1.273 -1.791 1.856
H13 -0.840 1.504 1.933
H14 -0.674 2.416 0.433
C15 0.246 0.311 -1.109
H16 -1.624 0.273 -0.054
H17 1.312 0.244 -0.906
H18 0.067 1.257 -1.619
C19 -0.303 -0.956 1.040

Bonds of each atom but hydrogen, with their lengths:
F1: C11 1.343
O2: H12 0.957, C19 1.429
F4: C11 1.338
C5: C7 1.529, C15 1.528, H16 1.094, C19 1.521
C7: C5 1.529, O9 1.413, H13 1.096, H14 1.089
O9: H3 0.961, C7 1.413
F10: C11 1.343
C11: F1 1.343, F4 1.338, F10 1.343, C15 1.503
C15: C5 1.528, C11 1.503, H17 1.087, H18 1.090
C19: O2 1.429, C5 1.521, H6 1.088, H8 1.093

SMILES: OCC(CO)CC(F)(F)F

Atoms in the order of the SMILES: O2, C19, C5, C7, O9, C15, C11, F1, F10, F4

Positions:
H1 1.523 1.284 2.443
C2 -0.605 1.513 1.884
H3 2.477 -0.134 1.019
H4 -0.359 2.263 1.146
H5 -1.551 1.645 2.384
C6 -0.451 -0.463 -0.802
C7 -2.181 -0.717 -2.193
N8 2.544 -0.339 -1.076
O9 2.226 0.353 -2.030
O10 -0.028 -1.202 -1.864
C11 0.479 -0.181 0.274
H12 -3.153 -0.670 -2.649
H13 -2.364 0.422 -0.259
C14 -0.157 0.100 1.588
C15 -1.772 -0.151 -0.949
C16 1.814 -0.191 0.173
C17 0.534 0.905 2.648
H18 -0.825 -0.679 1.931
H19 0.362 0.617 3.673
C20 -1.086 -1.340 -2.697
H21 -0.905 -1.906 -3.591
O22 3.481 -1.129 -1.055

Bonds of each atom but hydrogen, with their lengths:
C2: H4 1.081, H5 1.078, C14 1.512, C17 1.500
C6: O10 1.361, C11 1.450, C15 1.365
C7: H12 1.075, C15 1.427, C20 1.357
N8: O9 1.221, C16 1.454, O22 1.226
O9: N8 1.221
O10: C6 1.361, C20 1.354
C11: C6 1.450, C14 1.487, C16 1.339
C14: C2 1.512, C11 1.487, C17 1.500, H18 1.082
C15: C6 1.365, C7 1.427, H13 1.075
C16: H3 1.076, N8 1.454, C11 1.339
C17: H1 1.079, C2 1.500, C14 1.500, H19 1.078
C20: C7 1.357, O10 1.354, H21 1.073
O22: N8 1.226

Double bonds: N8=O22, C11=C16
Aromatic bonds: C6:O10, C6:C15, C7:C15, C7:C20, O10:C20

SMILES: O=[N+]([O-])/C=C(\c1ccco1)C1CC1

Atoms in the order of the SMILES: O22, N8, O9, C16, C11, C6, C15, C7, C20, O10, C14, C2, C17

Positions:
H1 2.706 0.945 -2.322
C2 0.321 1.541 2.769
H3 -2.419 -1.917 0.752
H4 1.727 0.132 -3.545
H5 0.446 1.669 0.689
C6 -0.843 -0.570 0.199
H7 2.834 -0.800 -2.538
C8 -1.089 0.275 1.210
H9 -0.984 2.409 1.408
H10 -0.992 -2.699 0.051
C11 -0.321 1.543 1.452
C12 2.142 0.041 -2.544
H13 -2.105 -1.825 -0.990
C14 -1.642 -1.825 -0.004
N15 0.819 1.529 3.813
C16 1.081 -0.162 -1.563
C17 0.205 -0.325 -0.745
H18 -1.885 0.043 1.907

Bonds of each atom but hydrogen, with their lengths:
C2: C11 1.465, N15 1.157
C6: C8 1.340, C14 1.502, C17 1.432
C8: C6 1.340, C11 1.502, H18 1.083
C11: C2 1.465, H5 1.089, C8 1.502, H9 1.092
C12: H1 1.088, H4 1.087, H7 1.089, C16 1.459
C14: H3 1.088, C6 1.502, H10 1.091, H13 1.089
N15: C2 1.157
C16: C12 1.459, C17 1.210
C17: C6 1.432, C16 1.210

Double bond: C6=C8
Triple bonds: C2#N15, C16#C17

SMILES: CC#C/C(C)=C\CC#N

Atoms in the order of the SMILES: C12, C16, C17, C6, C14, C8, C11, C2, N15